Calculated bonds broken and formed (gas phase, 298.15 K, bond dissociation enthalpies in kJ/mol, from a machine-learned potential, ±3 kJ/mol)

CCC(CCc1nnn(C(=O)n2ccnc2)n1)n1cnnn1 + ClCl → CCC(C(Cl)Cc1nnn(C(=O)n2ccnc2)n1)n1cnnn1 + Cl; broken C-H in CCC(CCc1nnn(C(=O)n2ccnc2)n1)n1cnnn1 422.9, Cl-Cl in ClCl 242.0; formed C-Cl in CCC(C(Cl)Cc1nnn(C(=O)n2ccnc2)n1)n1cnnn1 345.7, H-Cl in Cl 431.1; ΔH 664.9 - 776.8 = -111.9 kJ/mol

CCC(CO)c1ccncc1 + Br → CCC(Br)CO + c1ccncc1; broken C-C in CCC(CO)c1ccncc1 430.1, Br-H in Br 364.7; formed C-Br in CCC(Br)CO 307.6, C-H in c1ccncc1 468.2; ΔH 794.8 - 775.8 = 19.0 kJ/mol